Computed enthalpies of isomers (isolated molecules, 298.15 K):

C8H12OS (±0.8 kJ/mol)

isomer,enthalpy above the lowest of these (kJ/mol)
C=C[C@H](C=O)C[C@@H](S)C=C,0.0
C=C[C@H](C=O)C[C@H](S)C=C,0.3

C4H6F3NO5 (±2 kJ/mol)

isomer,enthalpy above the lowest of these (kJ/mol)
O=[N+]([O-])[C@H](O)[C@@H](O)COC(F)(F)F,0.0
CO[C@](O)(C[N+](=O)[O-])OC(F)(F)F,2.1

C11H11FN2 (±3 kJ/mol)

isomer,enthalpy above the lowest of these (kJ/mol)
CN(C)c1ccc2ccc(F)nc2c1,0.0
FCc1cc(Cc2ccccc2)n[nH]1,52.6

C5H6BrFO (±0.8 kJ/mol)

isomer,enthalpy above the lowest of these (kJ/mol)
C=CO[C@H](Br)/C=C\F,0.0
C=CO[C@H](Br)/C=C/F,1.0